Computed heats of reaction (isolated molecules, 298.15 K, from a machine-learned potential, ±0.03 eV)

reaction: reaction enthalpy (eV)
CS(=O)(=O)c1nc(C(F)(F)F)cs1 + chlorine (ClCl) -> CS(=O)(=O)c1nc(C(F)(F)F)c(Cl)s1 + hydrogen chloride (Cl): -0.914
CS(=O)(=O)c1nc(C(F)(F)F)cs1 + nitric acid (O[N+](=O)[O-]) -> CS(=O)(=O)c1nc(C(F)(F)F)c([N+](=O)[O-])s1 + water (O): -0.654
CS(=O)(=O)c1nc(C(F)(F)F)cs1 + methane (C) -> Cc1csc(S(C)(=O)=O)n1 + fluoroform (FC(F)F): 0.018
CS(=O)(=O)c1nc(C(F)(F)F)cs1 + chlorine (ClCl) -> O=S(=O)(CCl)c1nc(C(F)(F)F)cs1 + hydrogen chloride (Cl): -0.972
CC(C)(C)CC(=O)SCC(=O)O + chlorine (ClCl) -> CC(C)(C)C(Cl)C(=O)SCC(=O)O + hydrogen chloride (Cl): -1.107
CC(C)(C)CC(=O)SCC(=O)O + chlorine (ClCl) -> CC(C)(CCl)CC(=O)SCC(=O)O + hydrogen chloride (Cl): -1.225
CC(C)(C)CC(=O)SCC(=O)O + methanol (CO) -> COC(=O)CSC(=O)CC(C)(C)C + water (O): -0.230
CC(C)(C)CC(=O)SCC(=O)O + hydrogen peroxide (OO) -> CC(C)(C)CC(=O)S(=O)CC(=O)O + water (O): -1.796
CC(C)(C)CC(=O)SCC(=O)O + methylamine (CN) -> CNC(=O)CSC(=O)CC(C)(C)C + water (O): -0.417
CC(C)(C)CC(=O)SCC(=O)O -> CSC(=O)CC(C)(C)C + carbon dioxide (O=C=O): -0.356
CC(C)(C)CC(=O)SCC(=O)O + methane (C) -> CCSC(=O)CC(C)(C)C + formic acid (O=CO): 0.315
COc1cnccc1S + nitric acid (O[N+](=O)[O-]) -> COc1cnc([N+](=O)[O-])cc1S + water (O): -1.262
COc1cnccc1S + chlorine (ClCl) -> COc1c(S)ccnc1Cl + hydrogen chloride (Cl): -1.222
COc1cnccc1S + nitric acid (O[N+](=O)[O-]) -> COc1c(S)ccnc1[N+](=O)[O-] + water (O): -1.034
COc1cnccc1S + chlorine (ClCl) -> Sc1ccncc1OCCl + hydrogen chloride (Cl): -1.260
COc1cnccc1S + chlorine (ClCl) -> COc1cncc(Cl)c1S + hydrogen chloride (Cl): -1.238
FC(F)(F)c1cc(-c2ccccc2)no1 + chlorine (ClCl) -> FC(F)(F)c1onc(-c2ccccc2)c1Cl + hydrogen chloride (Cl): -0.940
FC(F)(F)c1cc(-c2ccccc2)no1 + methane (C) -> Cc1cc(-c2ccccc2)no1 + fluoroform (FC(F)F): -0.123
FC(F)(F)c1cc(-c2ccccc2)no1 + chlorine (ClCl) -> FC(F)(F)c1cc(-c2ccc(Cl)cc2)no1 + hydrogen chloride (Cl): -1.258
FC(F)(F)c1cc(-c2ccccc2)no1 + nitric acid (O[N+](=O)[O-]) -> O=[N+]([O-])c1ccccc1-c1cc(C(F)(F)F)on1 + water (O): -1.064
FC(F)(F)c1cc(-c2ccccc2)no1 + nitric acid (O[N+](=O)[O-]) -> O=[N+]([O-])c1cccc(-c2cc(C(F)(F)F)on2)c1 + water (O): -1.276